Electron affinities of radicals (computed, gas phase, 298.15 K, from a machine-learned potential, ±0.6 kcal/mol):

| radical | anion | electron affinity (kcal/mol) |
| --- | --- | --- |
| COC(=O)[C]1CC(c2ccccc2)C(=O)O1 | COC(=O)[C-]1CC(c2ccccc2)C(=O)O1 | 42.3 |
| COC(=O)C1C[C](c2ccccc2)C(=O)O1 | COC(=O)C1C[C-](c2ccccc2)C(=O)O1 | 51.3 |
| COC(=O)[C]1CC(c2ccccc2)OC1=O | COC(=O)[C-]1CC(c2ccccc2)OC1=O | 65.5 |
| COC1C[C](C#N)C(=O)O1 | COC1C[C-](C#N)C(=O)O1 | 66.6 |